# Electron affinities of radicals, calculated (gas phase, 298.15 K, machine-learned potential, ±2 kJ/mol)

radical: anion; electron affinity (kJ/mol)
N#C[CH]CC(=O)C(=O)O: N#C[CH-]CC(=O)C(=O)O; 206.2
O=CCC(=O)C(=O)[CH]O: O=CCC(=O)C(=O)[CH-]O; 230.9
C=C(C)[CH]C(=O)C(=O)O: C=C(C)[CH-]C(=O)C(=O)O; 266.7
CP(C)[CH]C(=O)C(=O)O: CP(C)[CH-]C(=O)C(=O)O; 270.1
CC#C[CH]C(=O)C(=O)O: CC#C[CH-]C(=O)C(=O)O; 274.5
O=C(O)CC(=O)C(=O)[CH]c1ccc(Cl)cc1: O=C(O)CC(=O)C(=O)[CH-]c1ccc(Cl)cc1; 275.3
C#C[CH]C(=O)C(=O)O: C#C[CH-]C(=O)C(=O)O; 296.0
[O]CC(=O)C(=O)CC=O: O=CCC(=O)C(=O)C[O-]; 298.4
N#CC[CH]C(=O)C(=O)O: N#CC[CH-]C(=O)C(=O)O; 326.8
[C]#CCC(=O)C(=O)O: [C-]#CCC(=O)C(=O)O; 337.6
O=C(O)[CH]C(=O)C(=O)Cc1ccc(Cl)cc1: O=C(O)[CH-]C(=O)C(=O)Cc1ccc(Cl)cc1; 342.6
O=C[CH]C(=O)C(=O)CO: O=C[CH-]C(=O)C(=O)CO; 355.7
N#C[CH]C(=O)C(=O)O: N#C[CH-]C(=O)C(=O)O; 367.1
[O]C(=O)CC(=O)C(=O)Cc1ccc(Cl)cc1: O=C([O-])CC(=O)C(=O)Cc1ccc(Cl)cc1; 425.8